Computed positions (Å) and forces (kJ/mol/Å, ±0.9), one bond to hydrogen stretched or pressed. Atoms in the order of the SMILES, hydrogens last

molecule                bond    relaxed length (Å)  length (Å)  force on H, away from its neighbour (kJ/mol/Å)  energy above the relaxed shape (kJ/mol)
C/C(=C\[Si](C)(C)C)CCO  C8–H24  1.093               0.961       603.4                                           34.7
C#CCC#CCC#C             C3–H11  1.090               1.003       356.4                                           14.3

C/C(=C\[Si](C)(C)C)CCO

28
positions, forces
C 1.207 1.236 1.082 1.0 1.3 3.6
C 0.497 -0.082 1.200 -3.6 -7.3 -9.7
C -0.451 -0.499 0.340 -0.5 2.8 -4.1
Si -1.141 0.379 -1.159 0.2 0.7 0.7
C -1.918 2.015 -0.688 0.6 -0.8 -1.7
C -2.458 -0.737 -1.870 -1.5 -3.2 1.3
C 0.180 0.655 -2.456 1.4 0.2 1.4
C 0.959 -0.954 2.338 -87.0 -315.1 -465.8
C 2.260 -1.673 1.985 -5.6 -10.2 -8.3
O 2.104 -2.536 0.875 4.1 -0.4 0.8
H 2.289 1.096 1.070 -0.3 0.2 -0.3
H 0.980 1.861 1.949 0.5 -0.2 -1.2
H 0.928 1.785 0.186 -0.8 -0.8 0.6
H -0.888 -1.471 0.567 0.2 -1.3 0.0
H -2.374 2.484 -1.562 -0.4 0.2 0.0
H -1.191 2.715 -0.277 0.8 0.5 0.9
H -2.698 1.868 0.059 -0.8 0.2 0.7
H -3.244 -0.934 -1.139 1.4 0.9 -1.3
H -2.924 -0.289 -2.749 -0.3 0.7 -0.8
H -2.036 -1.698 -2.171 -0.5 0.9 0.4
H -0.248 1.131 -3.341 0.2 -0.3 -0.1
H 0.617 -0.295 -2.768 -0.3 0.9 -0.1
H 0.990 1.291 -2.097 -1.2 -0.8 -0.4
H 1.107 -0.422 3.125 93.7 334.6 493.3
H 0.201 -1.702 2.567 -0.7 -5.8 -8.2
H 3.056 -0.945 1.798 -0.2 0.6 -0.2
H 2.572 -2.300 2.818 0.2 1.1 -0.9
H 1.608 -2.053 0.208 -0.6 0.2 -0.3

C#CCC#CCC#C

14
positions, forces
C -3.336 -1.896 1.021 1.2 1.0 0.6
C -2.504 -1.045 1.197 -1.6 -9.6 -1.0
C -1.497 -0.004 1.422 151.6 -299.0 -0.2
C -0.441 -0.003 0.407 10.1 -5.0 -5.8
C 0.435 0.008 -0.419 -3.7 -0.9 3.6
C 1.496 0.006 -1.429 -1.2 0.5 -0.3
C 2.502 1.045 -1.196 6.7 5.3 1.4
C 3.338 1.893 -1.011 -6.2 -5.7 -1.2
H -4.066 -2.650 0.864 -0.5 0.0 -0.4
H -1.051 -0.146 2.408 3.2 -5.9 -0.5
H -1.948 0.892 1.435 -160.1 318.4 4.1
H 1.056 0.149 -2.417 0.1 -0.2 -0.3
H 1.984 -0.969 -1.440 -0.3 0.2 0.0
H 4.070 2.642 -0.844 0.7 0.7 0.0